Electron affinities of radicals, computed (isolated molecules, 298.15 K, ±2 kJ/mol)

radical: anion | electron affinity (kJ/mol)
- [CH2]C(=O)NPCC(=O)O: [CH2-]C(=O)NPCC(=O)O | 267
- CC(=O)[N]PCC(=O)O: CC(=O)[N-]PCC(=O)O | 328
- CC(=O)NP[CH]C(=O)O: CC(=O)NP[CH-]C(=O)O | 263
- CC(=O)NPCC([O])=O: CC(=O)NPCC(=O)[O-] | 382
- [CH2]C(=O)NPCOc1ccccc1: [CH2-]C(=O)NPCOc1ccccc1 | 211
- CC(=O)[N]PCOc1ccccc1: CC(=O)[N-]PCOc1ccccc1 | 280
- [CH2]C(=O)OCPC(=O)O: [CH2-]C(=O)OCPC(=O)O | 270